## Calculated proton affinities (isolated molecules, 298.15 K, machine-learned potential, ±0.02 eV)

### CC(=O)COCF

ion formed	atom	proton affinity (eV)
CC(=[OH+])COCF	O	8.616

### N#CCOP(=O)(O)O

ion formed	atom	proton affinity (eV)
N#CCOP(O)(O)=[OH+]	O	8.583
[NH+]#CCOP(=O)(O)O	N	8.101
N#CCOP(=O)(O)[OH2+]	O	7.275
N#CC[OH+]P(=O)(O)O	O	7.154